Reaction enthalpies from bond strengths, calculated (gas phase, 298.15 K, bond dissociation enthalpies in kJ/mol, ±2 kJ/mol)

CS(=O)(=O)CC(O)CN + [H][H] (hydrogen) → CC(O)CS(C)(=O)=O + N (ammonia); broken C-N in CS(=O)(=O)CC(O)CN 372.6, H-H in [H][H] (hydrogen) 435.4; formed C-H in CC(O)CS(C)(=O)=O 431.4, N-H in N (ammonia) 448.6; ΔH 808.0 - 880.0 = -72.0 kJ/mol

CC(=O)COC(=O)C(O)C(F)(F)F + O (water) → CO (methanol) + O=CCOC(=O)C(O)C(F)(F)F; broken C-C in CC(=O)COC(=O)C(O)C(F)(F)F 361.6, O-H in O (water) 496.4; formed C-O in CO (methanol) 384.1, C-H in O=CCOC(=O)C(O)C(F)(F)F 376.9; ΔH 858.0 - 761.0 = 97.0 kJ/mol

CC(C)(F)CC#N + [H][H] (hydrogen) → CC(F)CC#N + C (methane); broken C-C in CC(C)(F)CC#N 389.5, H-H in [H][H] (hydrogen) 435.4; formed C-H in CC(F)CC#N 416.3, C-H in C (methane) 438.0; ΔH 824.9 - 854.3 = -29.4 kJ/mol

COC(=O)CC(=O)C=CCOC(C)=O + S (hydrogen sulfide) → COC(=O)CS + CC(=O)OCC=CC=O; broken C-C in COC(=O)CC(=O)C=CCOC(C)=O 331.7, S-H in S (hydrogen sulfide) 380.5; formed C-S in COC(=O)CS 288.7, C-H in CC(=O)OCC=CC=O 378.5; ΔH 712.2 - 667.2 = 45.0 kJ/mol

CSc1cc(O)on1 + [H][H] (hydrogen) → O (water) + CSc1ccon1; broken O-C in CSc1cc(O)on1 496.2, H-H in [H][H] (hydrogen) 435.4; formed O-H in O (water) 496.4, C-H in CSc1ccon1 495.0; ΔH 931.6 - 991.4 = -59.8 kJ/mol

O=C(Cc1ccncc1)C(O)O + OO (hydrogen peroxide) → O=C(O)Cc1ccncc1 + OC(O)O; broken C-C in O=C(Cc1ccncc1)C(O)O 350.4, O-O in OO (hydrogen peroxide) 209.5; formed C-O in O=C(O)Cc1ccncc1 455.6, C-O in OC(O)O 441.6; ΔH 559.9 - 897.2 = -337.3 kJ/mol